Isomers of C10H14F2, calculated (isolated molecules, 298.15 K, from a machine-learned potential, ±0.2 kcal/mol):

isomer	ΔH relative to the lowest isomer listed (kcal/mol)
FC(F)[C@@H]1C[C@@H]1/C=C\C1CCC1	2.5
FC(F)[C@@H]1C[C@H]1/C=C\C1CCC1	1.2
FC(F)[C@@H]1C[C@@H]1/C=C/C1CCC1	1.1
FC(F)[C@@H]1C[C@H]1/C=C/C1CCC1	0.0